Bond dissociation enthalpies of CCC(C(=O)O)C(=O)O (calculated, gas phase, 298.15 K, from a machine-learned potential, ±2 kJ/mol):

bond: radicals formed; bond dissociation enthalpy (kJ/mol)
C-C: methyl radical, [CH3] + [CH2]C(C(=O)O)C(=O)O; 381
C-C: ethyl radical, [CH2]C + O=C(O)[CH]C(=O)O; 342
C-C: CC[CH]C(=O)O + O=[C]O; 347
C-O: CCC([C]=O)C(=O)O + hydroxyl radical, [OH]; 455
C-H: [CH2]CC(C(=O)O)C(=O)O + hydrogen atom, [H]; 427
C-H: C[CH]C(C(=O)O)C(=O)O + hydrogen atom, [H]; 416
C-H: CC[C](C(=O)O)C(=O)O + hydrogen atom, [H]; 369
O-H: CCC(C([O])=O)C(=O)O + hydrogen atom, [H]; 462